# Bond dissociation enthalpies of CSCC(CC=O)C(F)(F)F (calculated, gas phase, 298.15 K, ±2 kJ/mol)

bond,radicals formed,bond dissociation enthalpy (kJ/mol)
C-S,C[S] + [CH2]C(CC=O)C(F)(F)F,311
C-S,[CH3] + O=CCC(C[S])C(F)(F)F,314
C-C,[CH2]SC + O=CC[CH]C(F)(F)F,351
C-C,CSC[CH]C(F)(F)F + [CH2]C=O,351
C-C,[CH2]C(CSC)C(F)(F)F + [CH]=O,357
C-H,CSCC(C[C]=O)C(F)(F)F + [H],380
C-H,CSCC([CH]C=O)C(F)(F)F + [H],387
C-H,CS[CH]C(CC=O)C(F)(F)F + [H],395
C-H,[CH2]SCC(CC=O)C(F)(F)F + [H],400
C-C,CSC[CH]CC=O + F[C](F)F,411
C-H,CSC[C](CC=O)C(F)(F)F + [H],418
C-F,CSCC(CC=O)[C](F)F + [F],533